Conformers of O=C(O)c1cccc(-c2ccccc2)n1 (computed, gas phase, atoms numbered as in the SMILES, hydrogens last, ±0.1 kcal/mol)

conformer: shape, energy above the lowest (kcal/mol)
1: O1-C2-O3-H16 180°; O1-C2-C4-C5 -1°; C7-C8-C9-C10 150°; hydrogen bond O3-H···N15 1.97 Å, 0.00
2: O1-C2-O3-H16 0°; O1-C2-C4-C5 -1°; C7-C8-C9-C10 -157°, 3.45
3: O1-C2-O3-H16 0°; O1-C2-C4-C5 177°; C7-C8-C9-C10 22°, 4.61